Calculated electron affinities of radicals (gas phase, 298.15 K, machine-learned potential, ±1.9 kJ/mol)

radical             anion                electron affinity (kJ/mol)
C=CCOC=C[S]         C=CCOC=C[S-]         180
[CH2]S(=O)C=COCC=C  C=CCOC=CS([CH2-])=O  184